Conformers of COC/C=N/C(=O)Cc1ccc(C(F)(F)F)cc1 (computed, isolated molecules, atoms numbered as in the SMILES, hydrogens last, from a machine-learned potential, ±0.1 kcal/mol):

| conformer | shape | relative energy (kcal/mol) |
| --- | --- | --- |
| 1 | C1-O2-C3-C4 -69°; O2-C3-C4-N5 135°; C4-N5-C6-O7 -62°; N5-C6-C8-C9 -53°; C6-C8-C9-C10 105° | 0.00 |
| 2 | C1-O2-C3-C4 -68°; O2-C3-C4-N5 136°; C4-N5-C6-O7 -63°; N5-C6-C8-C9 -57°; C6-C8-C9-C10 -70° | 0.00 |
| 3 | C1-O2-C3-C4 178°; O2-C3-C4-N5 145°; C4-N5-C6-O7 -65°; N5-C6-C8-C9 -66°; C6-C8-C9-C10 -79° | 1.23 |
| 4 | C1-O2-C3-C4 -176°; O2-C3-C4-N5 -143°; C4-N5-C6-O7 54°; N5-C6-C8-C9 171°; C6-C8-C9-C10 -109° | 1.89 |
| 5 | C1-O2-C3-C4 74°; O2-C3-C4-N5 0°; C4-N5-C6-O7 44°; N5-C6-C8-C9 -75°; C6-C8-C9-C10 91° | 2.07 |